**Vibrations (computed, gas phase, harmonic)**

CCO[C@H]1[C@H](CC)N[C@H]2CC[C@@H]3CC[C@](Br)(C(F)F)[C@]312, C15H24BrF2NO:

Frequencies (harmonic, cm-1): 34, 55, 69, 77, 80, 97, 105, 115, 132, 143, 166, 175, 194, 220, 226, 245, 266, 276, 300, 308, 334, 351, 380, 428, 431, 470, 504, 549, 579, 586, 618, 627, 680, 720, 746, 788, 801, 805, 821, 829, 847, 898, 909, 928, 950, 960, 985, 988, 1006, 1022, 1041, 1060, 1068, 1071, 1087, 1096, 1117, 1129, 1139, 1152, 1153, 1163, 1166, 1170, 1179, 1190, 1193, 1220, 1229, 1241, 1254, 1272, 1293, 1303, 1307, 1309, 1318, 1328, 1336, 1345, 1350, 1357, 1366, 1378, 1387, 1395, 1406, 1410, 1420, 1421, 1444, 1481, 1491, 1491, 1491, 1496, 1504, 1505, 1507, 1511, 1512, 1535, 2999, 3010, 3022, 3034, 3039, 3042, 3046, 3048, 3054, 3056, 3062, 3073, 3082, 3098, 3099, 3101, 3113, 3117, 3117, 3120, 3127, 3130, 3130, 3490
Zero-point energy: 10.342 eV
Entropy at 298.15 K (vibrations below 60 cm^-1 counted as 60): 612.4 J/(mol K)
Rotational constants (GHz): 0.347, 0.257, 0.243

CCO[C@H]1[C@H](CC)N[C@H]2CC[C@@H]3CC[C@@](Br)(C(F)F)[C@]312, C15H24BrF2NO:

Frequencies (harmonic, cm-1): 41, 42, 62, 82, 95, 103, 110, 130, 147, 152, 174, 178, 192, 206, 229, 241, 254, 279, 297, 307, 317, 347, 383, 409, 445, 490, 524, 537, 558, 571, 597, 620, 655, 678, 750, 786, 794, 821, 839, 846, 865, 905, 917, 934, 942, 974, 987, 994, 1004, 1027, 1051, 1058, 1070, 1083, 1087, 1093, 1108, 1126, 1135, 1140, 1150, 1157, 1169, 1177, 1182, 1184, 1190, 1214, 1222, 1238, 1270, 1278, 1286, 1306, 1311, 1314, 1322, 1328, 1345, 1349, 1350, 1365, 1368, 1376, 1380, 1391, 1408, 1414, 1416, 1417, 1447, 1466, 1480, 1491, 1495, 1495, 1503, 1503, 1508, 1511, 1516, 1540, 3006, 3013, 3017, 3041, 3046, 3050, 3051, 3057, 3059, 3060, 3070, 3075, 3079, 3097, 3107, 3112, 3112, 3119, 3121, 3122, 3126, 3131, 3131, 3478
Zero-point energy: 10.347 eV
Entropy at 298.15 K (vibrations below 60 cm^-1 counted as 60): 610.1 J/(mol K)
Rotational constants (GHz): 0.387, 0.234, 0.208

CCO[C@H]1[C@H](CC)N[C@@H]2CC[C@@H]3CC[C@](Br)(C(F)F)[C@@]321, C15H24BrF2NO:

Frequencies (harmonic, cm-1): 34, 54, 75, 84, 105, 108, 128, 149, 155, 169, 189, 192, 210, 221, 234, 260, 274, 290, 308, 332, 361, 367, 402, 424, 448, 493, 507, 529, 558, 580, 596, 607, 623, 704, 750, 784, 792, 821, 845, 880, 883, 911, 921, 928, 953, 956, 960, 977, 1001, 1026, 1038, 1054, 1062, 1072, 1080, 1087, 1104, 1131, 1132, 1140, 1148, 1151, 1167, 1177, 1185, 1190, 1194, 1211, 1227, 1238, 1245, 1278, 1284, 1291, 1307, 1314, 1321, 1331, 1333, 1343, 1346, 1352, 1359, 1376, 1389, 1409, 1414, 1417, 1419, 1425, 1449, 1483, 1492, 1492, 1497, 1501, 1506, 1507, 1508, 1513, 1527, 1533, 2880, 2977, 2997, 3032, 3035, 3039, 3046, 3049, 3056, 3060, 3066, 3090, 3096, 3097, 3108, 3109, 3116, 3118, 3121, 3126, 3131, 3142, 3144, 3515
Zero-point energy: 10.356 eV
Entropy at 298.15 K (vibrations below 60 cm^-1 counted as 60): 596.5 J/(mol K)
Rotational constants (GHz): 0.328, 0.269, 0.254

CCO[C@H]1[C@H](CO)C[C@@]1(F)NS(=O)(=O)c1nnon1, C8H13FN4O5S:

Frequencies (harmonic, cm-1): 21, 35, 46, 48, 76, 76, 81, 104, 144, 154, 165, 193, 210, 232, 252, 257, 285, 307, 321, 345, 390, 406, 451, 473, 506, 535, 544, 593, 626, 656, 658, 672, 682, 749, 799, 825, 845, 893, 910, 940, 948, 981, 1021, 1043, 1070, 1077, 1086, 1094, 1113, 1148, 1159, 1180, 1189, 1193, 1206, 1208, 1232, 1246, 1257, 1284, 1293, 1311, 1315, 1380, 1401, 1409, 1424, 1439, 1453, 1458, 1468, 1494, 1496, 1508, 1524, 1536, 1542, 3008, 3012, 3049, 3052, 3054, 3058, 3094, 3106, 3133, 3138, 3185, 3541, 3866
Zero-point energy: 6.508 eV
Entropy at 298.15 K (vibrations below 60 cm^-1 counted as 60): 597.1 J/(mol K)
Rotational constants (GHz): 0.523, 0.237, 0.205

CCO[C@H]1[C@@H](CO)C[C@@]1(F)NS(=O)(=O)c1nnon1, C8H13FN4O5S:

Frequencies (harmonic, cm-1): 37, 44, 60, 72, 81, 86, 124, 136, 163, 173, 186, 189, 210, 247, 275, 297, 319, 337, 344, 368, 392, 421, 452, 478, 498, 511, 539, 566, 617, 642, 658, 678, 731, 746, 807, 828, 850, 886, 905, 930, 940, 984, 1002, 1037, 1043, 1055, 1070, 1093, 1104, 1116, 1140, 1155, 1189, 1195, 1204, 1220, 1240, 1259, 1270, 1304, 1315, 1338, 1355, 1394, 1403, 1410, 1423, 1432, 1436, 1443, 1470, 1486, 1497, 1502, 1522, 1525, 1542, 3032, 3042, 3064, 3071, 3079, 3091, 3110, 3112, 3126, 3137, 3151, 3577, 3798
Zero-point energy: 6.533 eV
Entropy at 298.15 K (vibrations below 60 cm^-1 counted as 60): 579.2 J/(mol K)
Rotational constants (GHz): 0.427, 0.361, 0.297